Conformers (calculated, isolated molecules, atoms numbered as in the SMILES, hydrogens last, machine-learned potential, ±0.1 kcal/mol)

**C=C[C@H](O)S/C=C\CC(C)=O**

conformer	shape	energy above the lowest (kcal/mol)
1	C1-C2-C3-O4 -4°; C2-C3-O4-H16 -67°; C2-C3-S5-C6 -173°; C3-S5-C6-C7 178°; C6-C7-C8-C9 -107°	0.00
2	C1-C2-C3-O4 -138°; C2-C3-O4-H16 159°; C2-C3-S5-C6 158°; C3-S5-C6-C7 67°; C6-C7-C8-C9 -103°; hydrogen bond O4-H···O11 1.95 Å	0.14
3	C1-C2-C3-O4 -2°; C2-C3-O4-H16 -69°; C2-C3-S5-C6 -171°; C3-S5-C6-C7 -179°; C6-C7-C8-C9 166°	0.27
4	C1-C2-C3-O4 -2°; C2-C3-O4-H16 -68°; C2-C3-S5-C6 -172°; C3-S5-C6-C7 -178°; C6-C7-C8-C9 172°	0.30
5	C1-C2-C3-O4 -125°; C2-C3-O4-H16 -174°; C2-C3-S5-C6 63°; C3-S5-C6-C7 -154°; C6-C7-C8-C9 -102°	0.77

**C=C[C@H](O)S/C=C/CCO**

conformer	shape	energy above the lowest (kcal/mol)
1	C1-C2-C3-O4 12°; C2-C3-O4-H15 51°; C2-C3-S5-C6 60°; C3-S5-C6-C7 -135°; C6-C7-C8-C9 -102°	0.00
2	C1-C2-C3-O4 -122°; C2-C3-O4-H15 -64°; C2-C3-S5-C6 -178°; C3-S5-C6-C7 151°; C6-C7-C8-C9 -104°	0.18
3	C1-C2-C3-O4 -137°; C2-C3-O4-H15 175°; C2-C3-S5-C6 168°; C3-S5-C6-C7 60°; C6-C7-C8-C9 108°; hydrogen bond O4-H···O10 2.04 Å	0.45
4	C1-C2-C3-O4 0°; C2-C3-O4-H15 -68°; C2-C3-S5-C6 -170°; C3-S5-C6-C7 146°; C6-C7-C8-C9 2°	1.03
5	C1-C2-C3-O4 -120°; C2-C3-O4-H15 -64°; C2-C3-S5-C6 -176°; C3-S5-C6-C7 144°; C6-C7-C8-C9 -114°	1.58

**C=C[C@H](O)S/C=C\CCO**

conformer	shape	energy above the lowest (kcal/mol)
1	C1-C2-C3-O4 3°; C2-C3-O4-H15 -172°; C2-C3-S5-C6 58°; C3-S5-C6-C7 -170°; C6-C7-C8-C9 -88°	0.00
2	C1-C2-C3-O4 -2°; C2-C3-O4-H15 -66°; C2-C3-S5-C6 -170°; C3-S5-C6-C7 160°; C6-C7-C8-C9 86°	0.14
3	C1-C2-C3-O4 -3°; C2-C3-O4-H15 -67°; C2-C3-S5-C6 -173°; C3-S5-C6-C7 -172°; C6-C7-C8-C9 -86°	0.40
4	C1-C2-C3-O4 -1°; C2-C3-O4-H15 -69°; C2-C3-S5-C6 -170°; C3-S5-C6-C7 157°; C6-C7-C8-C9 -132°	0.49
5	C1-C2-C3-O4 -2°; C2-C3-O4-H15 -69°; C2-C3-S5-C6 -172°; C3-S5-C6-C7 179°; C6-C7-C8-C9 -110°	0.99

**C=C[C@H](O)S/C=C/CO**

conformer	shape	energy above the lowest (kcal/mol)
1	C1-C2-C3-O4 -2°; C2-C3-O4-H14 -65°; C2-C3-S5-C6 -171°; C3-S5-C6-C7 156°; C6-C7-C8-O9 122°	0.00
2	C1-C2-C3-O4 5°; C2-C3-O4-H14 -171°; C2-C3-S5-C6 59°; C3-S5-C6-C7 -179°; C6-C7-C8-O9 7°	0.55
3	C1-C2-C3-O4 -1°; C2-C3-O4-H14 -69°; C2-C3-S5-C6 -170°; C3-S5-C6-C7 178°; C6-C7-C8-O9 -5°	0.80
4	C1-C2-C3-O4 -120°; C2-C3-O4-H14 -65°; C2-C3-S5-C6 -178°; C3-S5-C6-C7 156°; C6-C7-C8-O9 123°	1.08
5	C1-C2-C3-O4 4°; C2-C3-O4-H14 -172°; C2-C3-S5-C6 60°; C3-S5-C6-C7 -179°; C6-C7-C8-O9 -124°	1.21